# Conformers, calculated (gas phase, atoms numbered as in the SMILES, hydrogens last, machine-learned potential, ±0.1 kcal/mol)

## CN(C/C=N\O)[C@H](Sc1nnno1)C(F)F

conformer	shape	relative energy (kcal/mol)
1	C1-N2-C3-C4 59°; N2-C3-C4-N5 99°; C4-N5-O6-H23 179°; C1-N2-C7-S8 -67°; N2-C7-S8-C9 105°	0.00
2	C1-N2-C3-C4 -79°; N2-C3-C4-N5 -83°; C4-N5-O6-H23 180°; C1-N2-C7-S8 -80°; N2-C7-S8-C9 134°	1.86
3	C1-N2-C3-C4 67°; N2-C3-C4-N5 -97°; C4-N5-O6-H23 -178°; C1-N2-C7-S8 -66°; N2-C7-S8-C9 131°	2.01
4	C1-N2-C3-C4 -148°; N2-C3-C4-N5 -123°; C4-N5-O6-H23 -180°; C1-N2-C7-S8 -72°; N2-C7-S8-C9 130°	2.52
5	C1-N2-C3-C4 -73°; N2-C3-C4-N5 165°; C4-N5-O6-H23 -180°; C1-N2-C7-S8 158°; N2-C7-S8-C9 138°	3.26

## CCO[C@H]1CCN([C@H](CC(=O)O)C(C)=O)CS1

conformer	shape	relative energy (kcal/mol)
1	C1-C2-O3-C4 -179°; C2-O3-C4-C5 167°; C6-N7-C8-C9 58°; N7-C8-C9-C10 83°; C8-C9-C10-O11 28°; O3 on C4 axial; C8 on N7 equatorial	0.00
2	C1-C2-O3-C4 -177°; C2-O3-C4-C5 169°; C6-N7-C8-C9 -77°; N7-C8-C9-C10 171°; C8-C9-C10-O11 -6°; O3 on C4 equatorial; C8 on N7 equatorial	1.93
3	C1-C2-O3-C4 -78°; C2-O3-C4-C5 168°; C6-N7-C8-C9 49°; N7-C8-C9-C10 162°; C8-C9-C10-O11 -158°; O3 on C4 axial; C8 on N7 equatorial	2.77
4	C1-C2-O3-C4 -82°; C2-O3-C4-C5 163°; C6-N7-C8-C9 -74°; N7-C8-C9-C10 152°; C8-C9-C10-O11 -105°; O3 on C4 equatorial; C8 on N7 equatorial; hydrogen bond O12-H···O15 1.82 Å	4.47
5	C1-C2-O3-C4 -168°; C2-O3-C4-C5 -54°; C6-N7-C8-C9 66°; N7-C8-C9-C10 168°; C8-C9-C10-O11 3°; O3 on C4 equatorial; C8 on N7 equatorial	4.73

## CCO[C@H]1CCN([C@@H](CC(=O)O)C(C)=O)CS1

conformer	shape	relative energy (kcal/mol)
1	C1-C2-O3-C4 -180°; C2-O3-C4-C5 86°; C6-N7-C8-C9 72°; N7-C8-C9-C10 -166°; C8-C9-C10-O11 29°; O3 on C4 axial; C8 on N7 equatorial	0.00
2	C1-C2-O3-C4 -179°; C2-O3-C4-C5 173°; C6-N7-C8-C9 176°; N7-C8-C9-C10 170°; C8-C9-C10-O11 -107°	2.10
3	C1-C2-O3-C4 172°; C2-O3-C4-C5 77°; C6-N7-C8-C9 77°; N7-C8-C9-C10 -162°; C8-C9-C10-O11 156°; O3 on C4 axial; C8 on N7 equatorial	2.36
4	C1-C2-O3-C4 -76°; C2-O3-C4-C5 169°; C6-N7-C8-C9 -157°; N7-C8-C9-C10 -163°; C8-C9-C10-O11 150°; O3 on C4 axial; C8 on N7 equatorial	3.45
5	C1-C2-O3-C4 178°; C2-O3-C4-C5 170°; C6-N7-C8-C9 48°; N7-C8-C9-C10 -85°; C8-C9-C10-O11 -24°	3.98

## C1CN[C@H]2COCC[C@H]2C1

conformer	shape	relative energy (kcal/mol)
1	C5 on C4 equatorial; C8 on C9 axial; N3 on C4 axial; C10 on C9 equatorial	0.00
2	differs in other angles	5.30
3	differs in other angles	6.26
4	differs in other angles	7.82

## C1CN[C@H]2COCC[C@@H]2C1

conformer	shape	relative energy (kcal/mol)
1	C5 on C4 equatorial; C8 on C9 equatorial; N3 on C4 equatorial; C10 on C9 equatorial	0.00
2	differs in other angles	6.11

## CC(=O)N[C@H]1C[C@H](C(C)=O)OC1=O

conformer	shape	relative energy (kcal/mol)
1	C1-C2-N4-C5 171°; C2-N4-C5-C6 76°; C6-C7-C8-C9 -121°	0.00
2	C1-C2-N4-C5 173°; C2-N4-C5-C6 75°; C6-C7-C8-C9 -121°	0.00
3	C1-C2-N4-C5 171°; C2-N4-C5-C6 71°; C6-C7-C8-C9 90°	0.06
4	C1-C2-N4-C5 -172°; C2-N4-C5-C6 -66°; C6-C7-C8-C9 -151°	0.67
5	C1-C2-N4-C5 -171°; C2-N4-C5-C6 -68°; C6-C7-C8-C9 -178°	1.07